# Reaction thermochemistry, calculated (isolated molecules, 298.15 K, ±1.8 to 4 kJ/mol)

| reaction | type | reaction enthalpy (kJ/mol) |
| --- | --- | --- |
| C=CCCC + Br = CCCCCBr | addition of hydrogen bromide to the C=C bond | -71 |
| O=CC1CCCOC1 + C = C=O + CC1CCCOC1 | exchange of groups with methane | 40 |
| NC(=O)C(CO)NC(=O)c1ccccc1 + ClCl = NC(=O)C(Cl)(CO)NC(=O)c1ccccc1 + Cl | chlorination of a saturated carbon | -99 |
| N#CCC(N)(C#N)C1CC1 + [H][H] = CC(C)C(N)(C#N)CC#N | opening of the three-membered ring with hydrogen | -153 |